Conformers (calculated, gas phase, atoms numbered as in the SMILES, hydrogens last, ±0.4 kJ/mol):

CN[C@](C)(B(O)O)N1C[C@H]2CS[C@H]2[C@H](OC)C1

conformer	shape	relative energy (kJ/mol)
1	C1-N2-C3-C4 171°; N2-C3-B5-O6 -93°; C3-B5-O6-H25 -3°; C3-B5-O7-H26 -175°; N2-C3-N8-C9 -49°; hydrogen bond O6-H···N8 2.25 Å	0.0
2	C1-N2-C3-C4 -63°; N2-C3-B5-O6 -155°; C3-B5-O6-H25 -178°; C3-B5-O7-H26 -3°; N2-C3-N8-C9 59°; hydrogen bond O7-H···N2 2.22 Å	20.6
3	C1-N2-C3-C4 42°; N2-C3-B5-O6 -14°; C3-B5-O6-H25 -1°; C3-B5-O7-H26 179°; N2-C3-N8-C9 62°; hydrogen bond O6-H···N2 2.13 Å	25.2
4	C1-N2-C3-C4 -162°; N2-C3-B5-O6 -71°; C3-B5-O6-H25 176°; C3-B5-O7-H26 -175°; N2-C3-N8-C9 -63°	43.6
5	C1-N2-C3-C4 -51°; N2-C3-B5-O6 -156°; C3-B5-O6-H25 -176°; C3-B5-O7-H26 178°; N2-C3-N8-C9 -167°	54.2

CN[C@](C)(B(O)O)N1C[C@H]2CS[C@@H]2[C@@H](OC)C1

conformer	shape	relative energy (kJ/mol)
1	C1-N2-C3-C4 -66°; N2-C3-B5-O6 -17°; C3-B5-O6-H25 0°; C3-B5-O7-H26 177°; N2-C3-N8-C9 61°; C3 on N8 equatorial; C11 on C10 equatorial; S12 on C13 equatorial; O15 on C14 equatorial; hydrogen bond O6-H···N2 2.16 Å	0.0
2	C1-N2-C3-C4 -64°; N2-C3-B5-O6 -17°; C3-B5-O6-H25 0°; C3-B5-O7-H26 -3°; N2-C3-N8-C9 60°; C3 on N8 equatorial; C11 on C10 equatorial; S12 on C13 equatorial; O15 on C14 equatorial; hydrogen bond O6-H···N2 2.14 Å	10.9
3	C1-N2-C3-C4 -175°; N2-C3-B5-O6 28°; C3-B5-O6-H25 -7°; C3-B5-O7-H26 -177°; N2-C3-N8-C9 -53°; hydrogen bond O6-H···N2 2.09 Å	13.2

CNC(C)(C)[C@H](CN)Oc1nncs1

conformer	shape	relative energy (kJ/mol)
1	C1-N2-C3-C4 -180°; N2-C3-C6-C7 177°; C3-C6-C7-N8 -178°; C6-C7-N8-H28 -61°; C3-C6-O9-C10 -137°	0.0
2	C1-N2-C3-C4 171°; N2-C3-C6-C7 -68°; C3-C6-C7-N8 69°; C6-C7-N8-H28 -176°; C3-C6-O9-C10 -150°; hydrogen bond N2-H···N8 2.25 Å	1.1
3	C1-N2-C3-C4 -58°; N2-C3-C6-C7 61°; C3-C6-C7-N8 105°; C6-C7-N8-H28 59°; C3-C6-O9-C10 -161°	2.0
4	C1-N2-C3-C4 55°; N2-C3-C6-C7 178°; C3-C6-C7-N8 -178°; C6-C7-N8-H28 68°; C3-C6-O9-C10 -131°	3.2
5	C1-N2-C3-C4 -175°; N2-C3-C6-C7 -59°; C3-C6-C7-N8 -177°; C6-C7-N8-H28 -58°; C3-C6-O9-C10 -138°	4.8

CNC(C)(C)[C@H]1C[C@]1(Br)[C@H](C)COC(=O)C1(C(F)(F)F)CC1

conformer	shape	relative energy (kJ/mol)
1	C1-N2-C3-C4 -70°; N2-C3-C6-C7 -25°; C7-C8-C10-C11 -146°; C8-C10-C12-O13 -44°; C10-C12-O13-C14 -74°	0.0
2	C1-N2-C3-C4 57°; N2-C3-C6-C7 -135°; C7-C8-C10-C11 -150°; C8-C10-C12-O13 -55°; C10-C12-O13-C14 -180°	1.7
3	C1-N2-C3-C4 179°; N2-C3-C6-C7 -165°; C7-C8-C10-C11 -149°; C8-C10-C12-O13 -49°; C10-C12-O13-C14 -77°	7.5
4	C1-N2-C3-C4 70°; N2-C3-C6-C7 103°; C7-C8-C10-C11 -151°; C8-C10-C12-O13 -166°; C10-C12-O13-C14 -135°	8.3
5	C1-N2-C3-C4 -70°; N2-C3-C6-C7 -25°; C7-C8-C10-C11 -19°; C8-C10-C12-O13 -172°; C10-C12-O13-C14 177°	8.9

CNC(C)(C)[C@H]1C[C@@]1(Br)[C@H](C)COC(=O)C1(C(F)(F)F)CC1

conformer	shape	relative energy (kJ/mol)
1	C1-N2-C3-C4 -44°; N2-C3-C6-C7 -28°; C7-C8-C10-C11 -67°; C8-C10-C12-O13 -173°; C10-C12-O13-C14 85°	0.0
2	C1-N2-C3-C4 -44°; N2-C3-C6-C7 -27°; C7-C8-C10-C11 -67°; C8-C10-C12-O13 -174°; C10-C12-O13-C14 83°	3.4
3	C1-N2-C3-C4 -47°; N2-C3-C6-C7 -21°; C7-C8-C10-C11 -68°; C8-C10-C12-O13 -149°; C10-C12-O13-C14 -109°	7.0
4	C1-N2-C3-C4 54°; N2-C3-C6-C7 -125°; C7-C8-C10-C11 -69°; C8-C10-C12-O13 -159°; C10-C12-O13-C14 149°	12.3
5	C1-N2-C3-C4 176°; N2-C3-C6-C7 60°; C7-C8-C10-C11 -65°; C8-C10-C12-O13 -59°; C10-C12-O13-C14 -174°	26.2

CN[C@](C)(COc1cn[nH]c1O)CS(N)(=O)=O

conformer	shape	relative energy (kJ/mol)
1	C1-N2-C3-C4 66°; N2-C3-C5-O6 -41°; C3-C5-O6-C7 -160°; C5-O6-C7-C8 -40°; N10-C11-O12-H29 167°; hydrogen bond O12-H···O16 2.00 Å	0.0
2	C1-N2-C3-C4 -168°; N2-C3-C5-O6 -64°; C3-C5-O6-C7 180°; C5-O6-C7-C8 -91°; N10-C11-O12-H29 172°; hydrogen bond O12-H···O16 1.75 Å	3.9
3	C1-N2-C3-C4 163°; N2-C3-C5-O6 164°; C3-C5-O6-C7 159°; C5-O6-C7-C8 40°; N10-C11-O12-H29 -166°; hydrogen bond O12-H···O17 1.96 Å	8.8
4	C1-N2-C3-C4 49°; N2-C3-C5-O6 -56°; C3-C5-O6-C7 178°; C5-O6-C7-C8 -10°; N10-C11-O12-H29 174°; hydrogen bond N15-H···N2 2.16 Å	13.3
5	C1-N2-C3-C4 -47°; N2-C3-C5-O6 60°; C3-C5-O6-C7 179°; C5-O6-C7-C8 1°; N10-C11-O12-H29 -176°	20.8